Conformers, calculated (isolated molecules, atoms numbered as in the SMILES, hydrogens last, ±0.4 kJ/mol)

O=S(=O)(N[C@H]1CCNC1)[C@H]1C[C@@H]2SCCC[C@H]2N1:

conformer	shape	energy above the lowest (kJ/mol)
1	O1-S2-N4-C5 103°; S2-N4-C5-C6 169°; O1-S2-C10-C11 -53°; C11 on C12 equatorial; N18 on C17 equatorial	0.00
2	O1-S2-N4-C5 -176°; S2-N4-C5-C6 147°; O1-S2-C10-C11 53°; C11 on C12 equatorial; N18 on C17 equatorial; hydrogen bond N18-H···O3 2.26 Å	2.78
3	O1-S2-N4-C5 -151°; S2-N4-C5-C6 79°; O1-S2-C10-C11 -34°; C11 on C12 equatorial; N18 on C17 equatorial	4.73
4	O1-S2-N4-C5 -103°; S2-N4-C5-C6 67°; O1-S2-C10-C11 71°; C11 on C12 equatorial; N18 on C17 equatorial	6.15
5	O1-S2-N4-C5 176°; S2-N4-C5-C6 158°; O1-S2-C10-C11 -52°; C11 on C12 equatorial; N18 on C17 equatorial	6.89

O=S(=O)(N[C@H]1CCN[C@H]2CCCO[C@H]2C1)c1cccnc1:

conformer	shape	energy above the lowest (kJ/mol)
1	O1-S2-N4-C5 173°; S2-N4-C5-C6 135°; O1-S2-C16-C17 -29°	0.00
2	O1-S2-N4-C5 -30°; S2-N4-C5-C6 85°; O1-S2-C16-C17 -173°	4.57
3	O1-S2-N4-C5 158°; S2-N4-C5-C6 151°; O1-S2-C16-C17 32°	6.11
4	O1-S2-N4-C5 -162°; S2-N4-C5-C6 93°; O1-S2-C16-C17 -39°; N8 on C9 axial; C15 on C14 equatorial	6.58
5	O1-S2-N4-C5 -26°; S2-N4-C5-C6 88°; O1-S2-C16-C17 -168°; N8 on C9 axial; C15 on C14 equatorial	7.69

O=S(=O)(N[C@H]1CCN[C@H]2CCCO[C@@H]2C1)c1cccnc1:

conformer	shape	energy above the lowest (kJ/mol)
1	O1-S2-N4-C5 -24°; S2-N4-C5-C6 80°; O1-S2-C16-C17 9°; N8 on C9 equatorial; C15 on C14 equatorial; hydrogen bond N4-H···N8 2.16 Å	0.00
2	O1-S2-N4-C5 164°; S2-N4-C5-C6 150°; O1-S2-C16-C17 -128°; N8 on C9 equatorial; C15 on C14 equatorial; hydrogen bond N4-H···N8 2.20 Å	2.91
3	O1-S2-N4-C5 105°; S2-N4-C5-C6 165°; O1-S2-C16-C17 3°; N8 on C9 equatorial; C15 on C14 equatorial; hydrogen bond N4-H···N8 2.12 Å	5.93
4	O1-S2-N4-C5 179°; S2-N4-C5-C6 135°; O1-S2-C16-C17 -28°; N8 on C9 equatorial; C15 on C14 equatorial	16.24
5	O1-S2-N4-C5 -163°; S2-N4-C5-C6 91°; O1-S2-C16-C17 -41°; N8 on C9 equatorial; C15 on C14 equatorial	19.65

O=S(=O)(N[C@H]1CCN[C@@H]2CCCO[C@@H]2C1)c1cccnc1:

conformer	shape	energy above the lowest (kJ/mol)
1	O1-S2-N4-C5 175°; S2-N4-C5-C6 132°; O1-S2-C16-C17 156°	0.00
2	O1-S2-N4-C5 -164°; S2-N4-C5-C6 93°; O1-S2-C16-C17 -32°	4.84
3	O1-S2-N4-C5 166°; S2-N4-C5-C6 149°; O1-S2-C16-C17 -144°	5.86
4	O1-S2-N4-C5 32°; S2-N4-C5-C6 149°; O1-S2-C16-C17 -12°	5.93
5	O1-S2-N4-C5 -154°; S2-N4-C5-C6 -60°; O1-S2-C16-C17 -43°	12.68

O=S(=O)(N[C@H]1CCN[C@H]2OCCC[C@@H]2C1)c1nnns1:

conformer	shape	energy above the lowest (kJ/mol)
1	O1-S2-N4-C5 -37°; S2-N4-C5-C6 143°; O1-S2-C16-N17 172°; N8 on C9 equatorial; C15 on C14 equatorial; hydrogen bond N4-H···N8 2.26 Å	0.00
2	O1-S2-N4-C5 166°; S2-N4-C5-C6 123°; O1-S2-C16-N17 153°; N8 on C9 equatorial; C15 on C14 equatorial; hydrogen bond N4-H···N8 2.22 Å	2.58
3	O1-S2-N4-C5 -30°; S2-N4-C5-C6 154°; O1-S2-C16-N17 157°; N8 on C9 equatorial; C15 on C14 equatorial	15.02
4	O1-S2-N4-C5 38°; S2-N4-C5-C6 135°; O1-S2-C16-N17 -96°; N8 on C9 equatorial; C15 on C14 equatorial	17.43
5	O1-S2-N4-C5 41°; S2-N4-C5-C6 124°; O1-S2-C16-N17 -63°; N8 on C9 equatorial; C15 on C14 equatorial	18.08

O=S(=O)(N[C@H]1CCN[C@@H]2OCCC[C@H]2C1)c1nnns1:

conformer	shape	energy above the lowest (kJ/mol)
1	O1-S2-N4-C5 178°; S2-N4-C5-C6 103°; O1-S2-C16-N17 -84°; N8 on C9 equatorial; C15 on C14 equatorial	0.00
2	O1-S2-N4-C5 37°; S2-N4-C5-C6 129°; O1-S2-C16-N17 -74°; N8 on C9 equatorial; C15 on C14 equatorial	0.20
3	O1-S2-N4-C5 47°; S2-N4-C5-C6 141°; O1-S2-C16-N17 -146°; N8 on C9 equatorial; C15 on C14 equatorial	7.26
4	O1-S2-N4-C5 174°; S2-N4-C5-C6 116°; O1-S2-C16-N17 -73°; N8 on C9 equatorial; C15 on C14 equatorial	9.48
5	O1-S2-N4-C5 173°; S2-N4-C5-C6 124°; O1-S2-C16-N17 -63°; N8 on C9 equatorial; C15 on C14 equatorial	9.49